Geometry and vibrations, computed (gas phase, Å, at the energy minimum)

NC(=O)[C@@H](C=O)S(=O)(=O)c1cc2c(Cl)nnnc2c(C=O)c1F, C11H6ClFN4O5S

Vibrational wavenumbers, cm⁻¹: 23, 25, 30, 39, 59, 75, 87, 109, 119, 140, 155, 174, 192, 227, 234, 250, 261, 280, 296, 325, 335, 367, 383, 414, 418, 434, 470, 483, 507, 518, 549, 555, 589, 616, 625, 665, 707, 715, 734, 743, 791, 801, 820, 864, 894, 926, 942, 960, 982, 1017, 1047, 1058, 1139, 1153, 1188, 1193, 1227, 1238, 1307, 1309, 1337, 1384, 1395, 1401, 1424, 1429, 1436, 1476, 1559, 1613, 1618, 1645, 1754, 1756, 1775, 3023, 3043, 3089, 3220, 3553, 3710
Zero-point energy: 463.1 kJ/mol
Entropy at 298.15 K (vibrations below 60 cm^-1 counted as 60): 632.0 J/(mol K)
Rotational constants (GHz): 0.348, 0.168, 0.133

29
NC(=O)[C@@H](C=O)S(=O)(=O)c1cc2c(Cl)nnnc2c(C=O)c1F
N -1.1034 3.5329 -0.9497
C -1.1494 2.2022 -0.8202
O -1.4378 1.6096 0.2056
C -0.7864 1.3669 -2.0475
C -0.6975 1.9995 -3.4316
O -0.6983 3.1874 -3.6374
S 0.8165 0.5823 -1.7681
O 1.7526 1.6132 -1.4502
O 1.0397 -0.3007 -2.8678
C 0.5922 -0.3828 -0.2969
C 1.3919 -0.1042 0.7780
C 1.2659 -0.8965 1.9347
C 2.0113 -0.7428 3.1271
Cl 3.1950 0.4937 3.2372
N 1.8541 -1.4971 4.1753
N 0.9218 -2.4974 4.1386
N 0.1944 -2.7114 3.1039
C 0.3298 -1.9376 1.9806
C -0.5129 -2.2222 0.8705
C -1.5162 -3.3286 0.9467
O -2.3113 -3.5656 0.0699
C -0.3521 -1.4312 -0.2438
F -1.0991 -1.6218 -1.3173
H -1.3262 4.0916 -0.1459
H -0.8751 3.9498 -1.8373
H -1.4899 0.5343 -2.1042
H -0.6315 1.2762 -4.2542
H 2.0965 0.7132 0.7312
H -1.4748 -3.9129 1.8725

O=C1NC(=O)[C@@H](c2ccc([N+](=O)[O-])cc2)[C@@H]1CF, C11H9FN2O4

Vibrational wavenumbers, cm⁻¹: 15, 29, 46, 56, 95, 104, 136, 144, 182, 209, 253, 302, 318, 388, 416, 440, 490, 497, 530, 573, 614, 622, 639, 644, 665, 704, 722, 757, 768, 831, 849, 865, 868, 895, 946, 960, 986, 995, 1036, 1043, 1104, 1122, 1134, 1146, 1190, 1202, 1215, 1228, 1263, 1293, 1329, 1343, 1344, 1362, 1379, 1380, 1387, 1422, 1452, 1511, 1538, 1589, 1653, 1657, 1809, 1851, 3050, 3065, 3072, 3134, 3179, 3188, 3235, 3236, 3619
Zero-point energy: 516.3 kJ/mol
Entropy at 298.15 K (vibrations below 60 cm^-1 counted as 60): 524.6 J/(mol K)
Rotational constants (GHz): 0.931, 0.204, 0.188

27
O=C1NC(=O)[C@@H](c2ccc([N+](=O)[O-])cc2)[C@@H]1CF
O -4.1245 -0.2656 -1.3817
C -3.1926 -0.1287 -0.6346
N -3.2001 -0.3818 0.7239
C -2.0087 -0.0960 1.3713
O -1.7786 -0.3157 2.5298
C -1.0882 0.5666 0.3490
C 0.3387 0.1074 0.4288
C 0.6429 -1.2542 0.4888
C 1.9597 -1.6861 0.5143
C 2.9674 -0.7337 0.4784
N 4.3661 -1.1817 0.4987
O 4.5730 -2.3847 0.5485
O 5.2347 -0.3233 0.4616
C 2.7023 0.6236 0.4264
C 1.3758 1.0368 0.4034
C -1.7798 0.3083 -0.9996
C -1.7805 1.4779 -1.9526
F -2.2883 2.5937 -1.3032
H -4.0062 -0.7453 1.2071
H -1.1394 1.6359 0.5666
H -0.1534 -1.9862 0.5297
H 2.2144 -2.7326 0.5649
H 3.5184 1.3282 0.4079
H 1.1472 2.0935 0.3708
H -1.3141 -0.5411 -1.5073
H -2.4169 1.2690 -2.8100
H -0.7695 1.7157 -2.2809